## Reaction enthalpies from bond strengths, computed (gas phase, 298.15 K, bond dissociation enthalpies in kJ/mol, ±2 kJ/mol)

CC(C)c1cnncn1 + CCl -> CC + CC(Cl)c1cnncn1
Broken: C-C in CC(C)c1cnncn1 320.8, C-Cl in CCl 349.7
Formed: C-C in CC 376.5, C-Cl in CC(Cl)c1cnncn1 293.1
ΔH = 670.5 - 669.6 = 0.9 kJ/mol

CC(C)c1n[nH]nc1F + C -> CC(C)C + Fc1cn[nH]n1
Broken: C-C in CC(C)c1n[nH]nc1F 466.8, C-H in C 438.0
Formed: C-C in CC(C)C 369.2, C-H in Fc1cn[nH]n1 508.4
ΔH = 904.8 - 877.6 = 27.2 kJ/mol

CC(C)c1nc(C=COC(F)(F)F)nnc1S + CCl -> Cc1nnc(S)c(C(C)C)n1 + FC(F)(F)OC=CCl
Broken: C-C in CC(C)c1nc(C=COC(F)(F)F)nnc1S 505.5, C-Cl in CCl 349.7
Formed: C-C in Cc1nnc(S)c(C(C)C)n1 437.9, C-Cl in FC(F)(F)OC=CCl 400.2
ΔH = 855.2 - 838.1 = 17.1 kJ/mol